Heats of reaction (computed, isolated molecules, 298.15 K, ±0.8 kcal/mol)

| reaction | heat of reaction (kcal/mol) | ΔG (kcal/mol) |
| --- | --- | --- |
| CS(=O)C=NOC(=O)C[Si](C)(C)C + C (methane) = CC(=O)ON=CS(C)=O + C[Si](C)(C)C | 4.1 | 2.4 |
| CS(=O)CC(=O)ON=CS(C)(=O)=O + C (methane) = CCS(C)=O + CS(=O)(=O)C=NOC=O | 6.6 | 3.0 |
| CS(=O)CC(=O)ON=Cc1ccc(N)cc1 + ClCl (chlorine) = Nc1ccc(C=NOC(=O)CS(=O)CCl)cc1 + Cl (hydrogen chloride) | -25.2 | -24.2 |
| CSC=NOC(=O)CCc1ccccc1 + ClCl (chlorine) = CSC=NOC(=O)C(Cl)Cc1ccccc1 + Cl (hydrogen chloride) | -26.7 | -26.1 |
| CSC=NOC(C)=O + ClCl (chlorine) = CSC=NOC(=O)CCl + Cl (hydrogen chloride) | -22.6 | -21.7 |
| C[Si](C)(C)C=NOC(=O)Cc1ccccc1 + ClCl (chlorine) = C[Si](C)(C)C=NOC(=O)C(Cl)c1ccccc1 + Cl (hydrogen chloride) | -24.9 | -24.1 |